Computed positions (Å) and forces (eV/Å, ±0.009), a distorted molecule. Atoms in the order of the SMILES, hydrogens last

N[C@@H]1C=C[C@H](N)C=C1:

Energy above the relaxed shape: 0.349 eV

atom x y z Fx Fy Fz
N1 -1.255 2.265 0.051 -0.208 0.706 0.445
C2 -0.892 1.076 -0.699 -0.199 -0.698 0.788
C3 -1.467 -0.183 -0.044 4.654 0.049 -1.579
C4 -0.671 -1.241 0.209 -1.184 -0.117 0.413
C5 0.814 -1.363 -0.033 -1.091 1.248 0.806
N6 1.458 -1.741 1.233 -0.371 -1.668 -1.439
C7 1.315 -0.070 -0.571 2.092 0.855 -0.349
C8 0.601 1.019 -0.842 -0.893 -0.324 0.087
H9 -0.949 2.164 1.011 0.125 0.006 0.013
H10 -2.266 2.348 0.109 0.090 0.022 -0.134
H11 -1.323 1.226 -1.676 -0.232 -0.155 -0.531
H12 -2.470 -0.204 0.078 -3.011 -0.179 0.663
H13 -1.148 -2.106 0.665 0.244 -0.047 -0.023
H14 0.938 -2.133 -0.774 0.384 -0.602 -0.097
H15 1.417 -1.039 1.910 -0.298 1.411 0.955
H16 2.419 -1.949 1.080 0.695 -0.197 -0.103
H17 2.427 0.053 -0.689 -1.074 -0.447 0.108
H18 1.048 1.934 -1.189 0.276 0.139 -0.023